# Enthalpies of homolysis, calculated (gas phase, 298.15 K, ±0.02 eV)

## CC(C)C1CCN(C2CC2)C(=O)C1

bond: radicals formed | enthalpy of homolysis (eV)
C-H: CC(C)C1CCN(C2[CH]C2)C(=O)C1 + [H] | 4.732
C-H: CC(C)C1CCN([C]2CC2)C(=O)C1 + [H] | 4.415
C-H: [CH2]C(C)C1CCN(C2CC2)C(=O)C1 + [H] | 4.403
C-N: CC(C)C1CC[N]C(=O)C1 + [CH]1CC1 | 4.369
C-H: CC(C)C1[CH]CN(C2CC2)C(=O)C1 + [H] | 4.314
C-H: CC(C)[C]1CCN(C2CC2)C(=O)C1 + [H] | 4.207
C-H: C[C](C)C1CCN(C2CC2)C(=O)C1 + [H] | 4.197
C-H: CC(C)C1[CH]C(=O)N(C2CC2)CC1 + [H] | 4.064
C-H: CC(C)C1C[CH]N(C2CC2)C(=O)C1 + [H] | 3.960
C-C: [CH3] + C[CH]C1CCN(C2CC2)C(=O)C1 | 3.809
C-C: C[CH]C + O=C1C[CH]CCN1C1CC1 | 3.735

## CC(C)C1CCN(C=O)C(=O)C1

C-H: [CH2]C(C)C1CCN(C=O)C(=O)C1 + [H] | 4.414
C-N: CC(C)C1CC[N]C(=O)C1 + [CH]=O | 4.312
C-H: CC(C)C1[CH]CN(C=O)C(=O)C1 + [H] | 4.295
C-H: CC(C)C1CCN([C]=O)C(=O)C1 + [H] | 4.214
C-H: C[C](C)C1CCN(C=O)C(=O)C1 + [H] | 4.201
C-H: CC(C)[C]1CCN(C=O)C(=O)C1 + [H] | 4.175
C-H: CC(C)C1C[CH]N(C=O)C(=O)C1 + [H] | 4.052
C-H: CC(C)C1[CH]C(=O)N(C=O)CC1 + [H] | 4.008
C-C: [CH3] + C[CH]C1CCN(C=O)C(=O)C1 | 3.799
C-C: C[CH]C + O=CN1CC[CH]CC1=O | 3.697

## CC(C)C1CCN(CN)C(=O)C1

N-H: CC(C)C1CCN(C[NH])C(=O)C1 + [H] | 4.406
C-H: [CH2]C(C)C1CCN(CN)C(=O)C1 + [H] | 4.403
C-H: CC(C)C1[CH]CN(CN)C(=O)C1 + [H] | 4.319
C-H: CC(C)[C]1CCN(CN)C(=O)C1 + [H] | 4.211
C-H: C[C](C)C1CCN(CN)C(=O)C1 + [H] | 4.207
C-H: CC(C)C1[CH]C(=O)N(CN)CC1 + [H] | 4.058
C-H: CC(C)C1CCN([CH]N)C(=O)C1 + [H] | 3.964
C-H: CC(C)C1C[CH]N(CN)C(=O)C1 + [H] | 3.914
C-N: CC(C)C1CC[N]C(=O)C1 + [CH2]N | 3.869
C-C: [CH3] + C[CH]C1CCN(CN)C(=O)C1 | 3.798
C-C: C[CH]C + NCN1CC[CH]CC1=O | 3.736
C-N: [CH2]N1CCC(C(C)C)CC1=O + [NH2] | 3.571

## CC(C)C1CCN(Cc2ccccc2)C(=O)C1

C-H: CC(C)C1CCN(Cc2cc[c]cc2)C(=O)C1 + [H] | 4.887
C-H: CC(C)C1CCN(Cc2c[c]ccc2)C(=O)C1 + [H] | 4.875
C-H: CC(C)C1CCN(Cc2[c]cccc2)C(=O)C1 + [H] | 4.873
C-H: [CH2]C(C)C1CCN(Cc2ccccc2)C(=O)C1 + [H] | 4.394
C-H: CC(C)C1[CH]CN(Cc2ccccc2)C(=O)C1 + [H] | 4.287
C-H: CC(C)[C]1CCN(Cc2ccccc2)C(=O)C1 + [H] | 4.209
C-C: [CH2]N1CCC(C(C)C)CC1=O + [c]1ccccc1 | 4.197
C-H: C[C](C)C1CCN(Cc2ccccc2)C(=O)C1 + [H] | 4.193
C-H: CC(C)C1[CH]C(=O)N(Cc2ccccc2)CC1 + [H] | 4.072
C-H: CC(C)C1C[CH]N(Cc2ccccc2)C(=O)C1 + [H] | 3.950
C-H: CC(C)C1CCN([CH]c2ccccc2)C(=O)C1 + [H] | 3.816
C-C: [CH3] + C[CH]C1CCN(Cc2ccccc2)C(=O)C1 | 3.797
C-C: C[CH]C + O=C1C[CH]CCN1Cc1ccccc1 | 3.742
C-N: CC(C)C1CC[N]C(=O)C1 + [CH2]c1ccccc1 | 3.544